# Interaction energies (calculated, gas phase, molecules kept rigid in the shapes that they have in contact, zero with the same shapes far apart, machine-learned potential, ±0.004 eV)

## N=C(O)CO and CC#N (acetonitrile), H···N

{"distance_angstrom": 1.65, "energy_ev": -0.187}
{"distance_angstrom": 1.85, "energy_ev": -0.358}
{"distance_angstrom": 2.05, "energy_ev": -0.396}
{"distance_angstrom": 2.25, "energy_ev": -0.375}
{"distance_angstrom": 2.45, "energy_ev": -0.332}
{"distance_angstrom": 2.75, "energy_ev": -0.262}
{"distance_angstrom": 3.05, "energy_ev": -0.202}
{"distance_angstrom": 3.55, "energy_ev": -0.131}
{"distance_angstrom": 4.05, "energy_ev": -0.087}
{"distance_angstrom": 5.05, "energy_ev": -0.042}
{"distance_angstrom": 6.05, "energy_ev": -0.023}
{"distance_angstrom": 8.05, "energy_ev": -0.009}

## ClCCBr and C#N (hydrogen cyanide), Cl···C

{"distance_angstrom": 2.99, "energy_ev": -0.066}
{"distance_angstrom": 3.19, "energy_ev": -0.131}
{"distance_angstrom": 3.39, "energy_ev": -0.145}
{"distance_angstrom": 3.59, "energy_ev": -0.137}
{"distance_angstrom": 3.79, "energy_ev": -0.120}
{"distance_angstrom": 4.09, "energy_ev": -0.092}
{"distance_angstrom": 4.39, "energy_ev": -0.069}
{"distance_angstrom": 4.89, "energy_ev": -0.042}
{"distance_angstrom": 5.39, "energy_ev": -0.025}
{"distance_angstrom": 6.39, "energy_ev": -0.010}
{"distance_angstrom": 7.39, "energy_ev": -0.004}
{"distance_angstrom": 9.39, "energy_ev": -0.001}

## NC(N)=[NH2+] (guanidinium) and c1ccc2ccccc2c1 (naphthalene), H···C

{"distance_angstrom": 1.96, "energy_ev": -0.538}
{"distance_angstrom": 2.16, "energy_ev": -0.745}
{"distance_angstrom": 2.36, "energy_ev": -0.793}
{"distance_angstrom": 2.56, "energy_ev": -0.764}
{"distance_angstrom": 2.76, "energy_ev": -0.702}
{"distance_angstrom": 3.06, "energy_ev": -0.593}
{"distance_angstrom": 3.36, "energy_ev": -0.492}
{"distance_angstrom": 3.86, "energy_ev": -0.361}
{"distance_angstrom": 4.36, "energy_ev": -0.270}
{"distance_angstrom": 5.36, "energy_ev": -0.159}
{"distance_angstrom": 6.36, "energy_ev": -0.097}
{"distance_angstrom": 8.36, "energy_ev": -0.043}

## O[C@@H](CS)CCl and C1CO1 (ethylene oxide), H···O

{"distance_angstrom": 1.46, "energy_ev": -0.065}
{"distance_angstrom": 1.66, "energy_ev": -0.277}
{"distance_angstrom": 1.86, "energy_ev": -0.321}
{"distance_angstrom": 2.06, "energy_ev": -0.298}
{"distance_angstrom": 2.26, "energy_ev": -0.253}
{"distance_angstrom": 2.56, "energy_ev": -0.185}
{"distance_angstrom": 2.86, "energy_ev": -0.132}
{"distance_angstrom": 3.36, "energy_ev": -0.074}
{"distance_angstrom": 3.86, "energy_ev": -0.043}
{"distance_angstrom": 4.86, "energy_ev": -0.017}
{"distance_angstrom": 5.86, "energy_ev": -0.007}
{"distance_angstrom": 7.86, "energy_ev": -0.002}